Computed geometry of CN1COC[C@@]23CCC[C@H]2CS[C@]13[Si](C)(C)C, C13H25NOSSi (isolated molecules, Å, at the energy minimum)

Rotational constants (GHz): 0.564, 0.391, 0.353

42
CN1COC[C@@]23CCC[C@H]2CS[C@]13[Si](C)(C)C
H -1.98 3.67 1.15
C -2.79 -1.08 0.18
C 0.94 -0.22 -1.43
C -1.53 -0.36 -1.73
C -1.82 2.61 1.38
H -1.62 2.51 2.44
N -1.85 -0.09 -0.31
H -2.41 -2.11 0.15
H 1.12 3.80 0.80
H -1.57 2.45 -1.84
H -1.65 -1.43 -1.94
C 1.33 -0.36 2.10
C -0.65 2.76 -1.36
C 0.30 -2.43 -0.71
C 0.50 -0.97 -0.18
H 2.08 2.36 0.53
H -2.75 2.08 1.15
H 1.43 0.73 -1.20
C 2.60 -2.02 0.27
H 3.25 -2.58 0.94
H 0.17 2.58 -2.05
C 1.17 2.73 1.00
H 1.77 0.61 1.91
H 1.79 -3.98 -0.28
C -0.57 0.01 0.40
C 1.78 -2.97 -0.67
S -0.51 -0.23 2.23
H 1.69 -0.75 3.05
H -0.35 -3.01 -0.06
H 2.20 -3.00 -1.67
C 1.43 -1.36 0.97
O -0.26 0.11 -2.17
H 0.90 -2.21 1.42
H 3.21 -1.32 -0.30
H 1.59 -0.79 -2.08
H -0.71 3.84 -1.19
H -3.06 -0.84 1.21
Si -0.41 1.97 0.32
H -0.08 -2.49 -1.73
H -2.24 0.19 -2.36
H 1.27 2.61 2.08
H -3.70 -1.03 -0.43